# Computed electron affinities of radicals (isolated molecules, 298.15 K, machine-learned potential, ±3 kJ/mol)

radical: anion; electron affinity (kJ/mol)
COC(=O)[C]1CCC(C(F)(F)F)C1: COC(=O)[C-]1CCC(C(F)(F)F)C1; 162.4
C=C(C)C([O])C=CC(=O)S: C=C(C)C([O-])C=CC(=O)S; 274.3
BrC1CC1C#Cc1ccc([N]c2nnc[nH]2)c2ccncc12: BrC1CC1C#Cc1ccc([N-]c2nnc[nH]2)c2ccncc12; 278.9
C=C(C)C(O)C=CC(=O)[S]: C=C(C)C(O)C=CC(=O)[S-]; 316.5
BrC1CC1C#Cc1ccc(NC2=NN=C[N]2)c2ccncc12: BrC1CC1C#Cc1ccc(Nc2nnc[n-]2)c2ccncc12; 318.2
CCc1c(C(=O)C(=O)C2=NN=C(C#N)[N]2)ncc2nnncc12: CCc1c(C(=O)C(=O)c2nnc(C#N)[n-]2)ncc2nnncc12; 498.4